Conformers of C=CC[C@H]1CC[C@H](CC)C1, computed (isolated molecules, atoms numbered as in the SMILES, hydrogens last, from a machine-learned potential, ±0.4 kJ/mol)

conformer,shape,energy above the lowest (kJ/mol)
1,C1-C2-C3-C4 119°; C2-C3-C4-C5 176°; C6-C7-C8-C9 176°,0.0
2,C1-C2-C3-C4 -118°; C2-C3-C4-C5 63°; C6-C7-C8-C9 177°,0.2
3,C1-C2-C3-C4 119°; C2-C3-C4-C5 177°; C6-C7-C8-C9 62°,0.3
4,C1-C2-C3-C4 -118°; C2-C3-C4-C5 64°; C6-C7-C8-C9 63°,0.4
5,C1-C2-C3-C4 -117°; C2-C3-C4-C5 178°; C6-C7-C8-C9 61°,1.0